Relaxed molecules: computed positions (Å); atoms in the order of the SMILES, hydrogens last

## CP(C)CC[Si](C)(C)C

28
CP(C)CC[Si](C)(C)C
C -2.884 -0.916 -1.346
P -2.748 0.115 0.169
C -3.390 1.696 -0.516
C -0.944 0.493 0.113
C -0.073 -0.710 0.494
Si 1.770 -0.349 0.515
C 2.325 0.156 -1.198
C 2.688 -1.887 1.043
C 2.121 1.038 1.718
H -2.415 -0.434 -2.206
H -2.417 -1.886 -1.182
H -3.937 -1.091 -1.569
H -3.248 2.494 0.212
H -2.885 1.968 -1.445
H -4.458 1.604 -0.708
H -0.683 0.860 -0.885
H -0.773 1.316 0.812
H -0.371 -1.081 1.480
H -0.249 -1.535 -0.203
H 3.400 0.341 -1.223
H 2.105 -0.623 -1.929
H 1.825 1.070 -1.525
H 2.386 -2.204 2.043
H 3.766 -1.716 1.061
H 2.496 -2.716 0.360
H 3.192 1.240 1.778
H 1.773 0.789 2.722
H 1.628 1.964 1.415

## O=C(NCc1ccccc1)Nc1ccco1

28
O=C(NCc1ccccc1)Nc1ccco1
O 1.902 2.180 -0.512
C 0.719 1.898 -0.526
N 0.194 0.831 -1.187
C 1.074 -0.190 -1.730
C 1.355 -1.306 -0.757
C 0.755 -2.552 -0.916
C 0.991 -3.575 0.000
C 1.831 -3.354 1.083
C 2.435 -2.110 1.247
C 2.201 -1.091 0.333
N -0.204 2.721 0.113
C -1.522 2.404 0.384
C -2.604 2.184 -0.407
C -3.682 1.858 0.479
C -3.175 1.926 1.732
O -1.850 2.243 1.697
H -0.754 0.571 -0.968
H 0.614 -0.591 -2.632
H 1.996 0.315 -2.009
H 0.103 -2.727 -1.762
H 0.521 -4.539 -0.135
H 2.020 -4.146 1.794
H 3.094 -1.936 2.087
H 2.668 -0.122 0.455
H 0.240 3.418 0.688
H -2.626 2.276 -1.479
H -4.697 1.625 0.215
H -3.598 1.794 2.710

## N=C(CO)c1cccs1

16
N=C(CO)c1cccs1
N 0.640 0.334 -2.235
C 0.057 -0.101 -1.185
C -1.000 -1.161 -1.392
O -1.147 -1.487 -2.742
C 0.312 0.327 0.193
C -0.307 -0.117 1.335
C 0.181 0.511 2.509
C 1.163 1.421 2.236
S 1.498 1.521 0.564
H 1.339 1.044 -2.035
H -1.948 -0.790 -0.987
H -0.722 -2.048 -0.816
H -0.513 -0.926 -3.213
H -1.084 -0.866 1.333
H -0.175 0.299 3.504
H 1.707 2.039 2.930

## N[C@@H](CO)c1ccco1

18
N[C@@H](CO)c1ccco1
N -1.984 0.467 -0.043
C -0.585 0.725 -0.407
C -0.106 1.903 0.431
O -0.959 3.007 0.252
C 0.311 -0.455 -0.256
C 1.358 -0.750 0.558
C 1.776 -2.078 0.217
C 0.952 -2.485 -0.775
O 0.052 -1.511 -1.081
H -2.423 -0.127 -0.734
H -2.017 -0.037 0.836
H -0.587 1.040 -1.452
H -0.067 1.603 1.485
H 0.895 2.203 0.126
H -1.850 2.636 0.231
H 1.781 -0.105 1.308
H 2.578 -2.646 0.653
H 0.876 -3.390 -1.348